**Effects of one substituent (calculated, gas phase, 298.15 K, from a machine-learned potential, ±1.8 kJ/mol)**

Bond dissociation enthalpy:

substituent: molecule | product | bond dissociation enthalpy (kJ/mol)
ethynyl: C#CC#CCC | C#CC#C[CH]C + [H] | 359
trimethylsilyl: CCC#C[Si](C)(C)C | C[CH]C#C[Si](C)(C)C + [H] | 366
chloromethyl: CCC#CCCl | C[CH]C#CCCl + [H] | 369
ethyl: CCC#CCC | C[CH]C#CCC + [H] | 369
methyl: CC#CCC | CC#C[CH]C + [H] | 370
2-oxopropyl: CCC#CCC(C)=O | C[CH]C#CCC(C)=O + [H] | 370
methoxymethyl: CCC#CCOC | C[CH]C#CCOC + [H] | 370
2-hydroxyethyl: CCC#CCCO | C[CH]C#CCCO + [H] | 370
carboxymethyl: CCC#CCC(=O)O | C[CH]C#CCC(=O)O + [H] | 371
H: ethylacetylene, C#CCC | C#C[CH]C + [H] | 371

substituent: molecule | product | bond dissociation enthalpy (kJ/mol)
4-nitrophenyl: CN(C)CCCc1ccc([N+](=O)[O-])cc1 | CN(C)CC[CH]c1ccc([N+](=O)[O-])cc1 + [H] | 368
ethynyl: C#CCCCN(C)C | C#C[CH]CCN(C)C + [H] | 374
formyl: CN(C)CCCC=O | CN(C)CC[CH]C=O + [H] | 381
dimethylamino: CN(C)CCCN(C)C | CN(C)[CH]CCN(C)C + [H] | 386
hydroxy: CN(C)CCCO | CN(C)CC[CH]O + [H] | 390
cyano: CN(C)CCCC#N | CN(C)CC[CH]C#N + [H] | 391
carboxy: CN(C)CCCC(=O)O | CN(C)CC[CH]C(=O)O + [H] | 397
methoxy: COCCCN(C)C | CO[CH]CCN(C)C + [H] | 399
acetoxy: CC(=O)OCCCN(C)C | CC(=O)O[CH]CCN(C)C + [H] | 414
fluoromethyl: CN(C)CCCCF | CN(C)CC[CH]CF + [H] | 418
methoxymethyl: COCCCCN(C)C | COC[CH]CCN(C)C + [H] | 419
H: CCCN(C)C | [CH2]CCN(C)C + [H] | 423

Deprotonation enthalpy:

substituent: molecule | product | deprotonation enthalpy (kJ/mol)
formyl: O=C=NCC=O | O=C=N[CH-]C=O | 1454
acetyl: CC(=O)CN=C=O | CC(=O)[CH-]N=C=O | 1467
carboxy: O=C=NCC(=O)O | O=C=N[CH-]C(=O)O | 1478
methylsulfonyl: CS(=O)(=O)CN=C=O | CS(=O)(=O)[CH-]N=C=O | 1482
cyano: N#CCN=C=O | N#C[CH-]N=C=O | 1484
methoxycarbonyl: COC(=O)CN=C=O | COC(=O)[CH-]N=C=O | 1492
carbamoyl: NC(=O)CN=C=O | NC(=O)[CH-]N=C=O | 1504
methylsulfinyl: CS(=O)CN=C=O | CS(=O)[CH-]N=C=O | 1513